Bond dissociation enthalpies, computed (isolated molecules, 298.15 K, ±0.5 kcal/mol)

C#Cc1cc(CN)cc(C(N)=O)c1

bond	radicals formed	bond dissociation enthalpy (kcal/mol)
C-C	[C]#C + NCc1c[c]cc(C(N)=O)c1	139.5
C-H	[C]#Cc1cc(CN)cc(C(N)=O)c1 + hydrogen atom, [H]	130.9
C-H	C#Cc1[c]c(CN)cc(C(N)=O)c1 + hydrogen atom, [H]	114.1
C-H	C#Cc1[c]c(C(N)=O)cc(CN)c1 + hydrogen atom, [H]	112.2
C-H	C#Cc1cc(CN)[c]c(C(N)=O)c1 + hydrogen atom, [H]	111.8
N-H	C#Cc1cc(CN)cc(C([NH])=O)c1 + hydrogen atom, [H]	111.1
C-C	C#Cc1c[c]cc(CN)c1 + N[C]=O	100.6
N-H	C#Cc1cc(C[NH])cc(C(N)=O)c1 + hydrogen atom, [H]	100.0
C-N	C#Cc1cc([C]=O)cc(CN)c1 + amino radical, [NH2]	98.4
C-C	C#Cc1c[c]cc(C(N)=O)c1 + [CH2]N	96.1
C-H	C#Cc1cc([CH]N)cc(C(N)=O)c1 + hydrogen atom, [H]	80.7
C-N	C#Cc1cc([CH2])cc(C(N)=O)c1 + amino radical, [NH2]	73.9

CCC=CN=[N+]=[N-]

bond	radicals formed	bond dissociation enthalpy (kcal/mol)
C-H	CC[C]=CN=[N+]=[N-] + hydrogen atom, [H]	111.0
C-H	CCC=[C]N=[N+]=[N-] + hydrogen atom, [H]	108.6
C-C	ethyl radical, [CH2]C + [CH]=CN=[N+]=[N-]	102.2
C-H	[CH2]CC=CN=[N+]=[N-] + hydrogen atom, [H]	102.0
C-N	[CH]=CCC + [N]=[N+]=[N-]	86.8
C-H	C[CH]C=CN=[N+]=[N-] + hydrogen atom, [H]	82.2
C-C	methyl radical, [CH3] + [CH2]C=CN=[N+]=[N-]	72.1

C=COC([SiH3])C=COC(C)=O

bond	radicals formed	bond dissociation enthalpy (kcal/mol)
C-H	C=COC([SiH3])C=[C]OC(C)=O + hydrogen atom, [H]	112.5
C-H	[CH]=COC([SiH3])C=COC(C)=O + hydrogen atom, [H]	112.4
C-H	C=COC([SiH3])[C]=COC(C)=O + hydrogen atom, [H]	110.3
C-H	C=[C]OC([SiH3])C=COC(C)=O + hydrogen atom, [H]	108.7
C-O	[CH]=CC([SiH3])OC=C + CC([O])=O	99.9
C-H	[CH2]C(=O)OC=CC([SiH3])OC=C + hydrogen atom, [H]	98.5
C-C	C=COC([SiH3])C=CO[C]=O + methyl radical, [CH3]	95.6
C-C	C=CO[CH][SiH3] + [CH]=COC(C)=O	95.1
Si-H	C=COC([SiH2])C=COC(C)=O + hydrogen atom, [H]	92.4
C-O	vinyl radical, [CH]=C + CC(=O)OC=CC([O])[SiH3]	90.1
C-H	C=CO[C]([SiH3])C=COC(C)=O + hydrogen atom, [H]	79.3
C-O	C=COC([SiH3])C=C[O] + acetyl radical, C[C]=O	71.2
C-Si	C=CO[CH]C=COC(C)=O + [SiH3]	64.7
C-O	C=C[O] + CC(=O)OC=C[CH][SiH3]	44.0

CN(CCCO)C(=O)CS

bond	radicals formed	bond dissociation enthalpy (kcal/mol)
O-H	CN(CCC[O])C(=O)CS + hydrogen atom, [H]	106.7
C-H	CN(C[CH]CO)C(=O)CS + hydrogen atom, [H]	98.9
C-O	[CH2]CCN(C)C(=O)CS + hydroxyl radical, [OH]	97.2
C-H	CN(CC[CH]O)C(=O)CS + hydrogen atom, [H]	95.1
C-H	CN([CH]CCO)C(=O)CS + hydrogen atom, [H]	94.2
C-H	[CH2]N(CCCO)C(=O)CS + hydrogen atom, [H]	92.9
C-N	C[N]C(=O)CS + [CH2]CCO	92.9
C-N	C[N]CCCO + O=[C]CS	91.2
C-C	[CH2]CN(C)C(=O)CS + [CH2]O	89.9
C-N	methyl radical, [CH3] + O=C(CS)[N]CCCO	88.2
C-H	CN(CCCO)C(=O)[CH]S + hydrogen atom, [H]	87.1
S-H	CN(CCCO)C(=O)C[S] + hydrogen atom, [H]	86.0
C-C	[CH2]N(C)C(=O)CS + [CH2]CO	85.3
C-C	CN([C]=O)CCCO + [CH2]S	78.3
C-S	[CH2]C(=O)N(C)CCCO + sulfanyl radical, [SH]	69.0

FC(F)(F)N1CCOC(Cc2ccccc2)C1

bond	radicals formed	bond dissociation enthalpy (kcal/mol)
C-F	fluorine atom, [F] + F[C](F)N1CCOC(Cc2ccccc2)C1	125.3
C-H	FC(F)(F)N1CCOC(Cc2cc[c]cc2)C1 + hydrogen atom, [H]	113.0
C-H	FC(F)(F)N1CCOC(Cc2c[c]ccc2)C1 + hydrogen atom, [H]	112.7
C-H	FC(F)(F)N1CCOC(Cc2[c]cccc2)C1 + hydrogen atom, [H]	112.6
C-C	[CH2]C1CN(C(F)(F)F)CCO1 + phenyl radical, [c]1ccccc1	104.3
C-H	FC(F)(F)N1C[CH]OC(Cc2ccccc2)C1 + hydrogen atom, [H]	97.6
C-N	F[C](F)F + c1ccc(CC2C[N]CCO2)cc1	97.0
C-H	FC(F)(F)N1[CH]C(Cc2ccccc2)OCC1 + hydrogen atom, [H]	96.9
C-H	FC(F)(F)N1CCO[C](Cc2ccccc2)C1 + hydrogen atom, [H]	96.6
C-H	FC(F)(F)N1[CH]COC(Cc2ccccc2)C1 + hydrogen atom, [H]	96.3
C-H	FC(F)(F)N1CCOC([CH]c2ccccc2)C1 + hydrogen atom, [H]	89.7
C-C	FC(F)(F)N1C[CH]OCC1 + benzyl radical, [CH2]c1ccccc1	78.1

CNC1CC(C)C1(C)F

bond	radicals formed	bond dissociation enthalpy (kcal/mol)
C-F	CNC1CC(C)[C]1C + fluorine atom, [F]	117.7
C-H	CNC1[CH]C(C)C1(C)F + hydrogen atom, [H]	102.3
C-H	[CH2]C1(F)C(C)CC1NC + hydrogen atom, [H]	101.9
C-H	[CH2]C1CC(NC)C1(C)F + hydrogen atom, [H]	100.4
C-H	CNC1C[C](C)C1(C)F + hydrogen atom, [H]	99.2
C-C	CNC1CC(C)[C]1F + methyl radical, [CH3]	94.6
N-H	C[N]C1CC(C)C1(C)F + hydrogen atom, [H]	94.0
C-H	[CH2]NC1CC(C)C1(C)F + hydrogen atom, [H]	93.5
C-H	CN[C]1CC(C)C1(C)F + hydrogen atom, [H]	92.1
C-C	CNC1C[CH]C1(C)F + methyl radical, [CH3]	91.9
C-N	C[NH] + CC1C[CH]C1(C)F	86.4
C-N	methyl radical, [CH3] + CC1CC([NH])C1(C)F	81.6

COCc1ccc(-c2ccncc2)o1

bond	radicals formed	bond dissociation enthalpy (kcal/mol)
C-C	COCc1cc[c]o1 + [c]1ccncc1	127.3
C-H	COCc1[c]cc(-c2ccncc2)o1 + hydrogen atom, [H]	120.0
C-H	COCc1c[c]c(-c2ccncc2)o1 + hydrogen atom, [H]	119.7
C-H	COCc1ccc(-c2[c]cncc2)o1 + hydrogen atom, [H]	113.2
C-C	[CH2]OC + [c]1ccc(-c2ccncc2)o1	107.8
C-H	COCc1ccc(-c2c[c]ncc2)o1 + hydrogen atom, [H]	107.5
C-H	[CH2]OCc1ccc(-c2ccncc2)o1 + hydrogen atom, [H]	96.6
C-O	methyl radical, [CH3] + [O]Cc1ccc(-c2ccncc2)o1	84.6
C-H	CO[CH]c1ccc(-c2ccncc2)o1 + hydrogen atom, [H]	81.7
C-O	methoxy radical, C[O] + [CH2]c1ccc(-c2ccncc2)o1	67.0

CSCCCCBr

bond	radicals formed	bond dissociation enthalpy (kcal/mol)
C-H	CSCCC[CH]Br + hydrogen atom, [H]	98.6
C-H	CSC[CH]CCBr + hydrogen atom, [H]	97.4
C-H	CSCC[CH]CBr + hydrogen atom, [H]	96.0
C-H	[CH2]SCCCCBr + hydrogen atom, [H]	93.4
C-H	CS[CH]CCCBr + hydrogen atom, [H]	92.5
C-C	[CH2]CCSC + [CH2]Br	90.3
C-C	[CH2]CSC + [CH2]CBr	86.8
C-C	[CH2]SC + [CH2]CCBr	82.2
C-S	methyl radical, [CH3] + [S]CCCCBr	73.5
C-S	C[S] + [CH2]CCCBr	73.1
C-Br	[CH2]CCCSC + bromine atom, [Br]	71.9